**Weakest bonds of unstable molecules, calculated (gas phase, 298.15 K, machine-learned potential, ±0.5 kcal/mol)**

molecule: weakest bond; bond dissociation enthalpy (kcal/mol)
O=[N+]([O-])OCc1ccncc1: N-O; 40.6
CC(C)(C)C1CCCC1C(=O)OO: O-O; 46.1
CC(=O)c1cccnc1N[N+](=O)[O-]: N-N; 35.8
OOCC=Cc1ccco1: O-O; 44.3
CC(=O)NCOOC(C)=O: O-O; 38.7
C=CC(=O)OO: O-O; 46.2
O=[N+]([O-])Oc1ncccc1C(F)(F)F: N-O; 21.8